# Tautomers (computed, gas phase, 298.15 K, from a machine-learned potential, ±0.7 kcal/mol)

tautomer A: tautomer B | ΔH (A to B) (kcal/mol) | ΔG (A to B) (kcal/mol)
- CC(O)=COc1ncncc1CCO: CC(=O)COc1ncncc1CCO | -9.7 | -9.6
- C=C(O)COc1ncncc1CCO: CC(=O)COc1ncncc1CCO | -10.3 | -11.6
- CC(O)=CP(C)C1CC(F)(NOC(N)=O)C1: CC(=O)CP(C)C1CC(F)(NOC(N)=O)C1 | -5.9 | -6.2
- CC(=O)CP(C)C1CC(F)(NOC(=N)O)C1: CC(=O)CP(C)C1CC(F)(NOC(N)=O)C1 | -17.1 | -17.7
- C=C(O)CP(C)C1CC(F)(NOC(=N)O)C1: CC(=O)CP(C)C1CC(F)(NOC(N)=O)C1 | -31.5 | -32.4
- CC(O)=CP(C)C1CC(F)(NOC(=N)O)C1: CC(=O)CP(C)C1CC(F)(NOC(N)=O)C1 | -23.8 | -25.5